Reaction enthalpies from bond strengths, computed (isolated molecules, 298.15 K, bond dissociation enthalpies in kcal/mol, machine-learned potential, ±0.6 kcal/mol)

CC(CC(C)(C)C)C(=O)N=[N+]=[N-] + chlorine, ClCl -> CC(Cl)C(=O)N=[N+]=[N-] + CC(C)(C)CCl; broken C-C in CC(CC(C)(C)C)C(=O)N=[N+]=[N-] 80.5, Cl-Cl in chlorine, ClCl 57.8; formed C-Cl in CC(Cl)C(=O)N=[N+]=[N-] 73.0, C-Cl in CC(C)(C)CCl 86.1; ΔH 138.3 - 159.1 = -20.8 kcal/mol